**Isomers of C10H20N2S, calculated (gas phase, 298.15 K, ±0.2 kcal/mol)**

isomer	relative enthalpy (kcal/mol)
CS[C@H]1CC[C@@H]2CNCN[C@]2(C)C1	0.0
CS[C@H]1CC[C@@H]2CNCN[C@@]2(C)C1	0.4
CS[C@H]1CC[C@H]2CNCN[C@]2(C)C1	2.3
CS[C@H]1CC[C@H]2CNCN[C@@]2(C)C1	4.1